**Computed geometry and vibrations (gas phase, Å, at the energy minimum)**

CN(C)c1nc(C(=O)O)c[nH]1, C6H9N3O2

Frequencies (harmonic, cm-1): 37, 86, 127, 134, 186, 191, 215, 272, 345, 363, 433, 478, 485, 565, 619, 651, 681, 730, 748, 761, 812, 947, 990, 1038, 1085, 1103, 1129, 1160, 1177, 1225, 1277, 1306, 1333, 1390, 1412, 1451, 1475, 1479, 1497, 1506, 1513, 1520, 1625, 1644, 1831, 2995, 3008, 3092, 3110, 3138, 3166, 3298, 3682, 3688
Zero-point energy: 419.9 kJ/mol
Entropy at 298.15 K (vibrations below 60 cm^-1 counted as 60): 424.3 J/(mol K)
Rotational constants (GHz): 2.705, 0.654, 0.533

20
C6H9N3O2
H -1.8345 2.5032 -1.0010
H 0.6771 2.1561 -0.6879
C -1.3794 1.6223 -0.5906
H 2.6068 1.3697 -0.3618
H 3.4995 -0.0711 0.0678
N 1.4673 -0.2059 0.4313
N -0.0149 1.4670 -0.4638
H 2.5216 -0.0629 -1.4121
C 1.5372 -1.6195 0.7619
H 0.7652 -1.8572 1.4858
H 2.5132 -1.8202 1.1965
C -3.3271 0.0781 -0.0231
N -0.9137 -0.4051 0.3003
C 2.5711 0.2817 -0.3731
H 1.3951 -2.2556 -0.1178
C -1.9094 0.4638 -0.1170
O -3.5112 -1.1497 0.4924
H -2.6310 -1.5075 0.6862
O -4.2442 0.7753 -0.3653
C 0.2113 0.2376 0.0913

CN(C)c1nc(Cc2ccccc2)c[nH]1, C12H15N3

Frequencies (harmonic, cm-1): 21, 24, 35, 57, 136, 155, 200, 206, 232, 243, 314, 334, 348, 396, 411, 431, 484, 517, 585, 628, 639, 649, 710, 714, 717, 749, 788, 839, 860, 931, 948, 949, 986, 1003, 1006, 1019, 1037, 1050, 1082, 1098, 1104, 1127, 1170, 1179, 1194, 1198, 1215, 1229, 1256, 1270, 1300, 1333, 1360, 1366, 1396, 1448, 1474, 1487, 1488, 1491, 1494, 1506, 1512, 1517, 1534, 1620, 1629, 1632, 1655, 2986, 3001, 3037, 3076, 3091, 3103, 3133, 3166, 3171, 3172, 3185, 3194, 3205, 3282, 3696
Zero-point energy: 665.2 kJ/mol
Entropy at 298.15 K (vibrations below 60 cm^-1 counted as 60): 494.1 J/(mol K)
Rotational constants (GHz): 1.986, 0.253, 0.245

30
C12H15N3
C 2.5715 -2.8021 2.0912
H -1.3676 0.9503 -4.1886
H 1.9637 -4.0903 3.6991
C 0.8394 -2.2598 3.6674
H 2.9676 -1.3173 0.5918
C 0.1109 0.4824 0.1393
C 2.3701 -1.5819 1.4549
C -1.1763 1.1312 -1.4507
H 3.3281 -3.4821 1.7247
N -1.8840 1.9015 -2.3566
C -2.2444 1.2429 -3.5985
H -2.1153 -0.7466 -1.7299
H 0.8475 1.3810 1.9073
H 0.2416 -2.5173 4.5306
N -0.2531 1.5761 -0.6314
C 0.6426 -1.0409 3.0275
H -0.1110 -0.3545 3.3921
H 2.0828 0.9677 0.7380
H -2.8498 1.9265 -4.1884
H -1.1864 3.7027 -1.5807
C -0.5920 -0.6200 -0.2362
N -1.4136 -0.1976 -1.2735
C 1.4061 -0.6863 1.9160
C 1.1588 0.6115 1.1979
H -2.8493 0.3583 -3.4085
C 1.8056 -3.1446 3.2003
H -0.5783 -1.6372 0.1086
C -1.3276 3.2309 -2.5469
H -2.0290 3.8131 -3.1403
H -0.3585 3.2024 -3.0567